# Computed heats of reaction (gas phase, 298.15 K, ±0.4 to 0.9 kcal/mol)

| reaction | ΔH (kcal/mol) |
| --- | --- |
| NC(=O)CC(O)c1ccc(F)cc1 + nitric acid, O[N+](=O)[O-] → NC(=O)CC(O)c1ccc(F)c([N+](=O)[O-])c1 + water, O | -23.9 |
| NC(O)CBr + chlorine, ClCl → NC(O)C(Cl)Br + hydrogen chloride, Cl | -25.3 |
| NC(O)CCO → NC=CCO + water, O | 12.8 |
| NC(O)CCc1ccccc1 → NC=CCc1ccccc1 + water, O | 11.8 |
| NCC(O)CCl + chlorine, ClCl → NCC(O)C(Cl)Cl + hydrogen chloride, Cl | -26.9 |
| NCC(O)CF → NC=CCF + water, O | 7.0 |
| NCC(O)S + methane, C → CC(O)S + methylamine, CN | 6.4 |
| Nc1ccc(C(O)CC=O)cc1 + methanol, CO → COC(O)CC(O)c1ccc(N)cc1 | -12.1 |